Enthalpies of homolysis (computed, gas phase, 298.15 K, ±2 kJ/mol)

CC(=O)NN1CC1c1cccs1:

bond	radicals formed	enthalpy of homolysis (kJ/mol)
N-N	CC([NH])=O + c1csc(C2C[N]2)c1	284
C-N	C[C]=O + [NH]N1CC1c1cccs1	335
C-C	[CH3] + O=[C]NN1CC1c1cccs1	368
N-H	CC(=O)[N]N1CC1c1cccs1 + [H]	371
C-H	CC(=O)NN1C[C]1c1cccs1 + [H]	394
C-H	[CH2]C(=O)NN1CC1c1cccs1 + [H]	410
C-H	CC(=O)NN1[CH]C1c1cccs1 + [H]	432
C-H	CC(=O)NN1CC1c1[c]ccs1 + [H]	482
C-C	CC(=O)NN1[CH]C1 + [c]1cccs1	483
C-H	CC(=O)NN1CC1c1c[c]cs1 + [H]	483
C-H	CC(=O)NN1CC1c1cc[c]s1 + [H]	490

C=CC(OC#N)C(N)=O:

bond	radicals formed	enthalpy of homolysis (kJ/mol)
C-O	C=C[CH]C(N)=O + N#C[O]	196
C-C	C=C[CH]OC#N + N[C]=O	299
C-H	C=C[C](OC#N)C(N)=O + [H]	347
C-C	[CH]=C + N#CO[CH]C(N)=O	405
C-N	C=CC([C]=O)OC#N + [NH2]	425
C-O	C=CC([O])C(N)=O + [C]#N	443
C-H	C=[C]C(OC#N)C(N)=O + [H]	464
C-H	[CH]=CC(OC#N)C(N)=O + [H]	470
N-H	C=CC(OC#N)C([NH])=O + [H]	484

CC(CC(C)(C)C)C(=O)O:

bond	radicals formed	enthalpy of homolysis (kJ/mol)
C-C	C[CH]C(=O)O + [CH2]C(C)(C)C	340
C-C	[CH3] + CC(C)(C)C[CH]C(=O)O	340
C-C	C[C](C)CC(C)C(=O)O + [CH3]	360
C-C	[CH2]C(C)C(=O)O + C[C](C)C	361
C-H	C[C](CC(C)(C)C)C(=O)O + [H]	373
C-C	C[CH]CC(C)(C)C + O=[C]O	379
C-H	CC([CH]C(C)(C)C)C(=O)O + [H]	416
C-H	[CH2]C(CC(C)(C)C)C(=O)O + [H]	428
C-H	[CH2]C(C)(C)CC(C)C(=O)O + [H]	429
O-H	CC(CC(C)(C)C)C([O])=O + [H]	456
C-O	CC([C]=O)CC(C)(C)C + [OH]	458